Calculated conformers (gas phase, atoms numbered as in the SMILES, hydrogens last, from a machine-learned potential, ±0.004 eV)

**COCc1ccnc(-c2ccc(F)cc2)n1**

conformer	shape	ΔE (eV)
1	C1-O2-C3-C4 179°; O2-C3-C4-C5 -1°; N7-C8-C9-C10 -2°	0.000
2	C1-O2-C3-C4 -78°; O2-C3-C4-C5 -19°; N7-C8-C9-C10 0°	0.025

**C#CC[C@@H](C)Br**

conformer	shape	ΔE (eV)
1	C2-C3-C4-C5 65°	0.000
2	C2-C3-C4-C5 -55°	0.039
3	C2-C3-C4-C5 173°	0.045